Electron affinities of radicals, computed (gas phase, 298.15 K, ±0.6 kcal/mol)

radical,anion,electron affinity (kcal/mol)
[CH2]C(=O)OCC(=O)N(C)CC(=O)O,[CH2-]C(=O)OCC(=O)N(C)CC(=O)O,65.7
CC(=O)O[CH]C(=O)N(C)CC(=O)O,CC(=O)O[CH-]C(=O)N(C)CC(=O)O,60.3
CC(=O)OCC(=O)N(C)[CH]C(=O)O,CC(=O)OCC(=O)N(C)[CH-]C(=O)O,51.1
CC(=O)OCC(=O)N(C)CC([O])=O,CC(=O)OCC(=O)N(C)CC(=O)[O-],94.7
[CH2]C(=O)OCC(=O)N(C)CC(C)(C)C,[CH2-]C(=O)OCC(=O)N(C)CC(C)(C)C,50.4
CC(=O)O[CH]C(=O)N(C)CC(C)(C)C,CC(=O)O[CH-]C(=O)N(C)CC(C)(C)C,39.6
[CH2]C(=O)OCC(=O)N(C)CC(C)C,[CH2-]C(=O)OCC(=O)N(C)CC(C)C,51.0
CC(=O)O[CH]C(=O)N(C)CC(C)C,CC(=O)O[CH-]C(=O)N(C)CC(C)C,39.0
[CH2]C(=O)OCC(=O)N(C)CC1CC1,[CH2-]C(=O)OCC(=O)N(C)CC1CC1,49.6
CC(=O)O[CH]C(=O)N(C)CC1CC1,CC(=O)O[CH-]C(=O)N(C)CC1CC1,38.8
[CH2]C(=O)OCC(=O)N(C)CC=O,[CH2-]C(=O)OCC(=O)N(C)CC=O,53.4
CC(=O)O[CH]C(=O)N(C)CC=O,CC(=O)O[CH-]C(=O)N(C)CC=O,43.7
CC(=O)OCC(=O)N(C)[CH]C=O,CC(=O)OCC(=O)N(C)[CH-]C=O,54.3
[CH2]C(=O)OCC(=O)N(C)CCN,[CH2-]C(=O)OCC(=O)N(C)CCN,52.7
CC(=O)O[CH]C(=O)N(C)CCN,CC(=O)O[CH-]C(=O)N(C)CCN,40.0
CC(=O)OCC(=O)N(C)CC[NH],CC(=O)OCC(=O)N(C)CC[NH-],30.8